Reaction enthalpies from bond strengths, calculated (gas phase, 298.15 K, bond dissociation enthalpies in kJ/mol, ±3 kJ/mol):

NC(=O)c1cccc(C(=O)CF)c1 + CCl -> C + NC(=O)c1cc(C(=O)CF)ccc1Cl: ΔH -9.7 kJ/mol
  broken: H-C in NC(=O)c1cccc(C(=O)CF)c1 466.0, C-Cl in CCl 349.7
  formed: H-C in C 438.0, C-Cl in NC(=O)c1cc(C(=O)CF)ccc1Cl 387.4